Effects of one substituent (calculated, isolated molecules, 298.15 K, ±2 kJ/mol):

Bond dissociation enthalpy:

substituent	molecule	product	bond dissociation enthalpy (kJ/mol)
fluoro	CC(=O)c1ccc(F)o1	CC(=O)c1[c]cc(F)o1 + [H]	506
isopropyl	CC(=O)c1ccc(C(C)C)o1	CC(=O)c1[c]cc(C(C)C)o1 + [H]	504
chloro	CC(=O)c1ccc(Cl)o1	CC(=O)c1[c]cc(Cl)o1 + [H]	507
cyclopropyl	CC(=O)c1ccc(C2CC2)o1	CC(=O)c1[c]cc(C2CC2)o1 + [H]	499
carboxy	CC(=O)c1ccc(C(=O)O)o1	CC(=O)c1[c]cc(C(=O)O)o1 + [H]	508
ethynyl	C#Cc1ccc(C(C)=O)o1	C#Cc1c[c]c(C(C)=O)o1 + [H]	507
trifluoromethyl	CC(=O)c1ccc(C(F)(F)F)o1	CC(=O)c1[c]cc(C(F)(F)F)o1 + [H]	509
benzyl	CC(=O)c1ccc(Cc2ccccc2)o1	CC(=O)c1[c]cc(Cc2ccccc2)o1 + [H]	504
dimethylamino	CC(=O)c1ccc(N(C)C)o1	CC(=O)c1[c]cc(N(C)C)o1 + [H]	500
methoxycarbonyl	COC(=O)c1ccc(C(C)=O)o1	COC(=O)c1c[c]c(C(C)=O)o1 + [H]	507
methoxy	COc1ccc(C(C)=O)o1	COc1c[c]c(C(C)=O)o1 + [H]	504
methyl	CC(=O)c1ccc(C)o1	CC(=O)c1[c]cc(C)o1 + [H]	504
hydroxymethyl	CC(=O)c1ccc(CO)o1	CC(=O)c1[c]cc(CO)o1 + [H]	503
carbamoyl	CC(=O)c1ccc(C(N)=O)o1	CC(=O)c1[c]cc(C(N)=O)o1 + [H]	503
bromo	CC(=O)c1ccc(Br)o1	CC(=O)c1[c]cc(Br)o1 + [H]	507
aminomethyl	CC(=O)c1ccc(CN)o1	CC(=O)c1[c]cc(CN)o1 + [H]	503
nitro	CC(=O)c1ccc([N+](=O)[O-])o1	CC(=O)c1[c]cc([N+](=O)[O-])o1 + [H]	509
acetamido	CC(=O)Nc1ccc(C(C)=O)o1	CC(=O)Nc1c[c]c(C(C)=O)o1 + [H]	500
cyano	CC(=O)c1ccc(C#N)o1	CC(=O)c1[c]cc(C#N)o1 + [H]	510
amino	CC(=O)c1ccc(N)o1	CC(=O)c1[c]cc(N)o1 + [H]	501
H	CC(=O)c1ccco1	CC(=O)c1[c]cco1 + [H]	506
vinyl	C=Cc1ccc(C(C)=O)o1	C=Cc1c[c]c(C(C)=O)o1 + [H]	505
phenyl	CC(=O)c1ccc(-c2ccccc2)o1	CC(=O)c1[c]cc(-c2ccccc2)o1 + [H]	505
acetoxy	CC(=O)Oc1ccc(C(C)=O)o1	CC(=O)Oc1c[c]c(C(C)=O)o1 + [H]	504
mercapto	CC(=O)c1ccc(S)o1	CC(=O)c1[c]cc(S)o1 + [H]	506
methylsulfonyl	CC(=O)c1ccc(S(C)(=O)=O)o1	CC(=O)c1[c]cc(S(C)(=O)=O)o1 + [H]	508
tert-butyl	CC(=O)c1ccc(C(C)(C)C)o1	CC(=O)c1[c]cc(C(C)(C)C)o1 + [H]	503
ethyl	CCc1ccc(C(C)=O)o1	CCc1c[c]c(C(C)=O)o1 + [H]	504
formyl	CC(=O)c1ccc(C=O)o1	CC(=O)c1[c]cc(C=O)o1 + [H]	507
acetyl	CC(=O)c1ccc(C(C)=O)o1	CC(=O)c1[c]cc(C(C)=O)o1 + [H]	505
hydroxy	CC(=O)c1ccc(O)o1	CC(=O)c1[c]cc(O)o1 + [H]	500
methylthio	CSc1ccc(C(C)=O)o1	CSc1c[c]c(C(C)=O)o1 + [H]	502

substituent	molecule	product	bond dissociation enthalpy (kJ/mol)
bromo	CC(C)CC(N)CBr	CC(C)C[CH]N + [CH2]Br	349
methylsulfonyl	CC(C)CC(N)CS(C)(=O)=O	CC(C)C[CH]N + [CH2]S(C)(=O)=O	362
trifluoromethyl	CC(C)CC(N)CC(F)(F)F	CC(C)C[CH]N + [CH2]C(F)(F)F	356
ethyl	CCCC(N)CC(C)C	[CH2]CC + CC(C)C[CH]N	342
methoxycarbonyl	COC(=O)CC(N)CC(C)C	[CH2]C(=O)OC + CC(C)C[CH]N	334
hydroxy	CC(C)CC(N)CO	CC(C)C[CH]N + [CH2]O	342
carbamoyl	CC(C)CC(N)CC(N)=O	CC(C)C[CH]N + [CH2]C(N)=O	342
formyl	CC(C)CC(N)CC=O	CC(C)C[CH]N + [CH2]C=O	319
methylthio	CSCC(N)CC(C)C	[CH2]SC + CC(C)C[CH]N	318
methoxy	COCC(N)CC(C)C	[CH2]OC + CC(C)C[CH]N	337
amino	CC(C)CC(N)CN	CC(C)C[CH]N + [CH2]N	317
fluoro	CC(C)CC(N)CF	CC(C)C[CH]N + [CH2]F	358
benzyl	CC(C)CC(N)CCc1ccccc1	CC(C)C[CH]N + [CH2]Cc1ccccc1	346
dimethylamino	CC(C)CC(N)CN(C)C	CC(C)C[CH]N + [CH2]N(C)C	316
aminomethyl	CC(C)CC(N)CCN	CC(C)C[CH]N + [CH2]CN	344
isopropyl	CC(C)CC(N)CC(C)C	[CH2]C(C)C + CC(C)C[CH]N	342
carboxy	CC(C)CC(N)CC(=O)O	CC(C)C[CH]N + [CH2]C(=O)O	337
chloro	CC(C)CC(N)CCl	CC(C)C[CH]N + [CH2]Cl	346
tert-butyl	CC(C)CC(N)CC(C)(C)C	CC(C)C[CH]N + [CH2]C(C)(C)C	335
hydroxymethyl	CC(C)CC(N)CCO	CC(C)C[CH]N + [CH2]CO	354
H	CC(C)CC(C)N	CC(C)C[CH]N + [CH3]	346
phenyl	CC(C)CC(N)Cc1ccccc1	CC(C)C[CH]N + [CH2]c1ccccc1	298
cyano	CC(C)CC(N)CC#N	CC(C)C[CH]N + [CH2]C#N	323
nitro	CC(C)CC(N)C[N+](=O)[O-]	CC(C)C[CH]N + [CH2][N+](=O)[O-]	351
cyclopropyl	CC(C)CC(N)CC1CC1	CC(C)C[CH]N + [CH2]C1CC1	334
ethynyl	C#CCC(N)CC(C)C	C#C[CH2] + CC(C)C[CH]N	304
vinyl	C=CCC(N)CC(C)C	[CH2]C=C + CC(C)C[CH]N	282
acetamido	CC(=O)NCC(N)CC(C)C	[CH2]NC(C)=O + CC(C)C[CH]N	329
methyl	CCC(N)CC(C)C	[CH2]C + CC(C)C[CH]N	341
acetyl	CC(=O)CC(N)CC(C)C	[CH2]C(C)=O + CC(C)C[CH]N	328
acetoxy	CC(=O)OCC(N)CC(C)C	[CH2]OC(C)=O + CC(C)C[CH]N	348
mercapto	CC(C)CC(N)CS	CC(C)C[CH]N + [CH2]S	324

Deprotonation enthalpy:

substituent	molecule	product	deprotonation enthalpy (kJ/mol)
formyl	CC(=O)CCCCC=O	CC(=O)CCC[CH-]C=O	1502
methylsulfonyl	CC(=O)CCCCS(C)(=O)=O	CC(=O)CCC[CH-]S(C)(=O)=O	1526
methoxycarbonyl	COC(=O)CCCCC(C)=O	COC(=O)[CH-]CCCC(C)=O	1524
carbamoyl	CC(=O)CCCCC(N)=O	CC(=O)CCC[CH-]C(N)=O	1542
nitro	CC(=O)CCCC[N+](=O)[O-]	CC(=O)CCC[CH-][N+](=O)[O-]	1458
acetyl	CC(=O)CCCCC(C)=O	CC(=O)[CH-]CCCC(C)=O	1510
cyano	CC(=O)CCCCC#N	CC(=O)CCC[CH-]C#N	1542
carboxy	CC(=O)CCCCC(=O)O	CC(=O)CCC[CH-]C(=O)O	1514